A relaxed molecule, calculated positions (Å). Atoms in the order of the SMILES, hydrogens last

atom x y z
C1 2.262 1.933 0.997
C2 1.545 1.318 1.937
C3 1.746 -0.104 2.356
C4 0.575 -1.003 1.924
C5 0.491 -1.113 0.428
N6 -0.360 -0.626 -0.369
C7 -1.457 0.181 0.159
N8 -2.303 0.714 -0.880
C9 -2.961 -0.340 -1.632
C10 -1.570 1.601 -1.766
O11 1.535 -1.842 -0.036
C12 1.604 -1.969 -1.453
H13 3.067 1.421 0.487
H14 2.066 2.958 0.719
H15 0.741 1.859 2.427
H16 1.838 -0.161 3.442
H17 2.668 -0.492 1.924
H18 -0.361 -0.613 2.320
H19 0.720 -2.004 2.330
H20 -1.062 1.027 0.728
H21 -2.085 -0.421 0.821
H22 -3.525 -0.975 -0.949
H23 -3.659 0.108 -2.338
H24 -2.254 -0.967 -2.188
H25 -2.266 2.064 -2.464
H26 -0.792 1.079 -2.337
H27 -1.096 2.388 -1.180
H28 1.677 -0.991 -1.922
H29 0.719 -2.472 -1.836
H30 2.494 -2.558 -1.649

Bonds of each atom but hydrogen, with their lengths:
C1: C2 1.333, H13 1.082, H14 1.080
C2: C1 1.333, C3 1.496, H15 1.086
C3: C2 1.496, C4 1.538, H16 1.091, H17 1.090
C4: C3 1.538, C5 1.502, H18 1.089, H19 1.090
C5: C4 1.502, N6 1.264, O11 1.355
N6: C5 1.264, C7 1.461
C7: N6 1.461, N8 1.442, H20 1.093, H21 1.093
N8: C7 1.442, C9 1.452, C10 1.452
C9: N8 1.452, H22 1.090, H23 1.089, H24 1.096
C10: N8 1.452, H25 1.089, H26 1.097, H27 1.090
O11: C5 1.355, C12 1.424
C12: O11 1.424, H28 1.087, H29 1.088, H30 1.085

Double bonds: C1=C2, C5=N6

SMILES: C=CCC/C(=N\CN(C)C)OC